Distorted molecules, calculated positions (Å), relaxed positions (Å), forces (eV/Å, ±0.009) and work on the way back, half of force times distance (eV). Atoms in the order of the SMILES, hydrogens last

**COC(=O)CO/C=C/OC(F)(F)F**

atom x y z x0 y0 z0 Fx Fy Fz work
C1 -2.156 -0.410 -1.674 -2.167 -0.392 -1.684 -0.060 1.274 -1.286 0.018
O2 -0.867 -0.912 -1.394 -0.862 -0.921 -1.409 0.449 -0.185 -0.162 0.003
C3 -0.781 -1.578 -0.254 -0.768 -1.577 -0.257 0.441 -0.108 -0.276 0.003
O4 -1.697 -1.809 0.485 -1.683 -1.781 0.500 -0.253 -0.051 0.307 0.000
C5 0.624 -2.091 -0.030 0.634 -2.103 0.000 0.307 -0.194 1.257 0.022
O6 1.655 -1.334 -0.619 1.660 -1.344 -0.596 -0.027 0.797 0.561 0.002
C7 1.848 -0.073 -0.079 1.837 -0.106 -0.090 -0.521 -1.884 -0.837 0.039
C8 1.183 0.451 0.930 1.175 0.445 0.927 -0.769 0.086 0.592 0.002
O9 1.565 1.732 1.323 1.586 1.715 1.341 1.211 -0.819 0.513 0.024
C10 0.654 2.669 1.278 0.634 2.664 1.264 -1.770 0.372 -1.178 0.025
F11 0.233 2.878 -0.008 0.234 2.884 0.012 -0.033 -0.138 0.864 0.008
F12 1.139 3.790 1.715 1.137 3.783 1.747 0.510 0.651 0.337 0.003
F13 -0.437 2.378 2.012 -0.454 2.348 1.970 0.175 -0.043 -0.350 0.007
H14 -2.880 -1.208 -1.755 -2.892 -1.198 -1.749 -0.156 -0.079 0.064 0.001
H15 -2.418 0.303 -0.904 -2.462 0.296 -0.897 -0.348 -0.007 0.161 0.008
H16 -2.056 0.147 -2.643 -2.074 0.125 -2.632 -0.154 -0.690 0.913 0.014
H17 0.684 -3.095 -0.427 0.701 -3.099 -0.434 0.038 -0.121 -0.379 0.002
H18 0.769 -2.216 1.068 0.768 -2.179 1.080 -0.065 0.308 -0.620 0.002
H19 2.595 0.439 -0.621 2.617 0.440 -0.598 0.612 0.547 -0.264 0.004
H20 0.377 -0.017 1.504 0.382 0.000 1.507 0.416 0.286 -0.216 0.003

Sum of the work: 0.190 eV. Energy above the relaxed shape: 0.191 eV

**CO/C(CC#N)=N/C[SiH3]**

atom x y z x0 y0 z0 Fx Fy Fz work
C1 -1.374 0.793 -2.374 -1.374 0.793 -2.374 0.591 -0.327 0.803 0.000
O2 -0.818 -0.435 -1.768 -0.878 -0.444 -1.859 -3.966 0.030 -5.941 0.389
C3 -0.139 -0.343 -0.739 -0.139 -0.343 -0.739 2.626 0.436 3.977 0.000
C4 0.352 -1.713 -0.316 0.352 -1.713 -0.316 0.210 -0.164 0.292 0.000
C5 1.779 -1.883 -0.588 1.779 -1.883 -0.588 -0.044 0.000 0.026 0.000
N6 2.910 -2.005 -0.794 2.910 -2.005 -0.794 0.036 -0.008 -0.016 0.000
N7 0.074 0.767 -0.175 0.074 0.767 -0.175 0.333 0.524 0.626 0.000
C8 0.866 0.819 1.043 0.866 0.819 1.043 -0.056 0.011 0.018 0.000
Si9 -0.292 0.835 2.527 -0.292 0.835 2.527 0.067 0.006 -0.061 0.000
H10 -1.927 0.529 -3.269 -1.927 0.529 -3.269 0.157 -0.435 0.152 0.000
H11 -0.548 1.460 -2.609 -0.548 1.460 -2.609 -0.036 -0.039 0.028 0.000
H12 -2.020 1.275 -1.646 -2.020 1.275 -1.646 0.037 -0.027 -0.009 0.000
H13 -0.205 -2.471 -0.862 -0.205 -2.471 -0.862 0.009 0.024 0.015 0.000
H14 0.181 -1.858 0.750 0.181 -1.858 0.750 0.020 -0.020 0.012 0.000
H15 1.433 1.751 1.037 1.433 1.751 1.037 0.024 -0.011 0.019 0.000
H16 1.598 0.010 1.137 1.598 0.010 1.137 0.026 0.007 0.010 0.000
H17 -1.221 1.974 2.428 -1.221 1.974 2.428 -0.014 0.002 0.007 0.000
H18 0.480 0.927 3.781 0.480 0.927 3.781 -0.009 -0.001 0.035 0.000
H19 -1.072 -0.422 2.529 -1.072 -0.422 2.529 -0.011 -0.006 0.008 0.000

Sum of the work: 0.389 eV. Energy above the relaxed shape: 0.351 eV

**O=C(/C=C\c1ccncc1)CCCl**

atom x y z x0 y0 z0 Fx Fy Fz work
O1 -2.763 0.500 -1.328 -2.778 0.566 -1.324 0.972 0.042 -0.626 -0.007
C2 -1.596 0.099 -1.319 -1.643 0.141 -1.283 -1.870 1.942 1.257 0.107
C3 -0.515 0.932 -1.922 -0.543 0.912 -1.933 -3.816 -0.958 -3.083 0.080
C4 0.651 1.243 -1.487 0.674 1.196 -1.448 3.611 -0.191 2.596 0.097
C5 1.244 0.870 -0.115 1.199 0.880 -0.114 -7.055 2.106 -1.141 0.169
C6 0.387 0.940 1.032 0.408 0.922 1.032 1.260 -0.893 1.275 0.021
C7 0.984 0.585 2.273 0.978 0.602 2.259 -0.525 0.657 -1.883 0.020
N8 2.275 0.252 2.366 2.260 0.266 2.418 0.996 -0.192 0.425 0.002
C9 3.070 0.245 1.289 3.019 0.247 1.318 -5.261 1.378 -1.018 0.121
C10 2.493 0.586 0.002 2.544 0.549 0.049 6.321 -1.845 2.213 0.247
C11 -1.328 -1.180 -0.682 -1.336 -1.239 -0.731 -0.158 -3.250 -1.794 0.140
C12 -2.532 -1.798 0.163 -2.458 -1.797 0.113 7.540 -0.019 0.200 0.274
Cl13 -2.476 -1.036 1.659 -2.545 -0.986 1.704 -0.742 1.272 2.449 0.113
H14 -0.861 1.222 -2.963 -0.815 1.299 -2.907 0.709 -0.036 1.328 0.052
H15 1.356 1.739 -2.125 1.350 1.744 -2.094 0.097 0.396 -0.265 -0.003
H16 -0.681 1.161 1.033 -0.634 1.206 0.983 0.427 0.138 -0.402 0.023
H17 0.415 0.633 3.197 0.374 0.619 3.156 0.076 -0.157 -0.129 0.002
H18 4.047 0.051 1.470 4.057 -0.023 1.461 2.845 -0.683 0.136 0.039
H19 3.160 0.559 -0.832 3.211 0.516 -0.802 0.218 0.087 -0.597 -0.005
H20 -0.345 -1.211 -0.214 -0.389 -1.247 -0.197 -0.257 -0.199 0.256 0.011
H21 -1.224 -1.840 -1.654 -1.206 -1.882 -1.609 0.002 0.694 1.661 0.023
H22 -3.336 -1.720 -0.356 -3.419 -1.641 -0.365 -5.410 0.794 -2.794 0.268
H23 -2.266 -2.807 0.345 -2.307 -2.852 0.315 0.018 -1.085 -0.062 0.025

Sum of the work: 1.820 eV. Energy above the relaxed shape: 1.778 eV

**C=CCC[C@@H](N=O)[C@H]1CO1**

atom x y z x0 y0 z0 Fx Fy Fz work
C1 -2.309 1.312 -0.108 -2.334 1.269 -0.131 1.178 0.012 -1.021 -0.003
C2 -1.039 1.677 -0.424 -1.084 1.671 -0.349 -1.555 -2.758 6.700 0.295
C3 0.098 1.480 0.637 0.058 1.458 0.597 -1.085 -1.328 -2.930 0.095
C4 1.328 0.811 -0.100 1.268 0.807 -0.073 -4.937 -0.651 -1.131 0.134
C5 0.998 -0.595 -0.628 0.992 -0.603 -0.592 -2.556 -0.385 2.234 0.049
N6 2.163 -1.035 -1.257 2.261 -1.052 -1.238 2.752 -1.230 2.281 0.167
O7 2.284 -1.008 -2.428 2.226 -0.995 -2.443 -0.686 0.346 -2.563 0.041
C8 0.751 -1.579 0.611 0.691 -1.571 0.511 -5.894 1.238 -7.484 0.556
C9 -0.680 -1.943 0.790 -0.686 -1.961 0.811 -1.288 1.364 0.697 -0.001
O10 0.125 -2.804 0.132 0.184 -2.840 0.096 2.355 -1.245 -0.963 0.109
H11 -2.609 0.722 0.745 -2.603 0.744 0.777 0.327 0.160 0.282 0.007
H12 -3.081 1.484 -0.825 -3.122 1.461 -0.844 -0.472 0.170 -0.320 0.011
H13 -0.860 2.199 -1.229 -0.851 2.198 -1.269 1.041 2.536 -4.203 0.087
H14 0.408 2.430 0.993 0.379 2.425 0.992 0.294 0.866 0.462 -0.007
H15 -0.341 0.877 1.452 -0.276 0.863 1.449 0.620 0.213 -0.322 0.019
H16 2.011 0.753 0.608 2.104 0.768 0.629 3.946 -0.170 2.585 0.209
H17 1.567 1.303 -0.999 1.591 1.420 -0.916 0.726 1.446 -0.577 0.069
H18 0.104 -0.574 -1.297 0.199 -0.608 -1.341 0.561 -0.070 0.392 0.019
H19 1.435 -1.584 1.281 1.433 -1.630 1.301 4.266 -0.577 4.494 0.054
H20 -0.914 -2.356 1.760 -0.940 -2.286 1.811 -0.703 0.447 0.309 0.033
H21 -1.503 -1.470 0.165 -1.488 -1.536 0.222 1.110 -0.383 1.076 0.052

Sum of the work: 1.996 eV. Energy above the relaxed shape: 1.911 eV

**C[C@@H](N=O)c1ccc(N)cc1**

atom x y z x0 y0 z0 Fx Fy Fz work
C1 -0.608 1.552 -2.391 -0.608 1.552 -2.391 0.000 0.047 0.000 0.000
C2 -0.011 1.749 -1.005 -0.011 1.749 -1.005 -0.124 -0.006 -0.035 0.000
N3 -0.947 2.664 -0.271 -0.947 2.664 -0.271 -0.014 -0.012 -0.024 0.000
O4 -0.451 3.721 0.029 -0.451 3.721 0.029 0.019 0.024 0.016 0.000
C5 0.097 0.483 -0.203 0.097 0.483 -0.203 -0.316 0.776 -0.544 0.000
C6 -1.023 -0.305 0.067 -1.023 -0.305 0.067 -0.068 0.039 -0.049 0.000
C7 -0.916 -1.462 0.823 -0.916 -1.462 0.823 -0.877 -0.370 0.055 0.000
C8 0.320 -1.866 1.332 0.320 -1.866 1.332 -4.633 -1.756 0.187 0.000
N9 0.438 -3.063 2.039 0.438 -3.063 2.039 0.507 0.249 -0.112 0.000
C10 1.249 -1.021 0.991 1.442 -1.081 1.067 10.232 -3.586 4.337 1.260
C11 1.324 0.082 0.318 1.324 0.082 0.318 -1.663 3.922 -2.789 0.000
H12 0.011 0.862 -2.960 0.011 0.862 -2.960 0.006 -0.012 -0.007 0.000
H13 -0.663 2.500 -2.925 -0.663 2.500 -2.925 0.002 -0.014 0.002 0.000
H14 -1.612 1.137 -2.321 -1.612 1.137 -2.321 -0.008 -0.010 0.002 0.000
H15 0.957 2.248 -1.061 0.957 2.248 -1.061 0.024 0.012 0.001 0.000
H16 -1.993 -0.007 -0.306 -1.993 -0.007 -0.306 0.017 -0.001 0.006 0.000
H17 -1.796 -2.060 1.021 -1.796 -2.060 1.021 -0.118 0.042 -0.049 0.000
H18 -0.406 -3.359 2.497 -0.406 -3.359 2.497 -0.031 0.089 -0.030 0.000
H19 1.227 -3.100 2.663 1.227 -3.100 2.663 0.056 0.024 -0.015 0.000
H20 2.408 -1.381 1.452 2.408 -1.381 1.452 -3.054 0.892 -1.172 0.000
H21 2.204 0.686 0.135 2.204 0.686 0.135 0.043 -0.348 0.220 0.000

Sum of the work: 1.260 eV. Energy above the relaxed shape: 1.386 eV